Electron affinities of radicals (computed, gas phase, 298.15 K, machine-learned potential, ±0.5 kcal/mol)

radical: anion; electron affinity (kcal/mol)
[CH2]C(=O)N1CC(N(C)C)CC1=O: [CH2-]C(=O)N1CC(N(C)C)CC1=O; 46.3
[CH2]C(=O)N1CC(CO)CC1=O: [CH2-]C(=O)N1CC(CO)CC1=O; 47.5
[CH2]C(=O)N1CC(c2ccccc2)CC1=O: [CH2-]C(=O)N1CC(c2ccccc2)CC1=O; 48.4
[CH2]C(=O)N1CC(O)CC1=O: [CH2-]C(=O)N1CC(O)CC1=O; 49.0
[CH2]C(=O)N1CC(F)CC1=O: [CH2-]C(=O)N1CC(F)CC1=O; 50.5
[CH2]C(=O)N1CC(Cl)CC1=O: [CH2-]C(=O)N1CC(Cl)CC1=O; 50.9
CC(=O)N1CC(c2ccccc2)[CH]C1=O: CC(=O)N1CC(c2ccccc2)[CH-]C1=O; 53.3
CC(=O)N1CC(N(C)C)[CH]C1=O: CC(=O)N1CC(N(C)C)[CH-]C1=O; 54.3
CC(=O)N1CC(CO)[CH]C1=O: CC(=O)N1CC(CO)[CH-]C1=O; 55.7
CC(=O)N1CC(C[O])CC1=O: CC(=O)N1CC(C[O-])CC1=O; 59.4
CC(=O)N1CC(O)[CH]C1=O: CC(=O)N1CC(O)[CH-]C1=O; 60.8
CC(=O)N1CC([O])CC1=O: CC(=O)N1CC([O-])CC1=O; 62.2
CC(=O)N1CC(F)[CH]C1=O: CC(=O)N1CC(F)[CH-]C1=O; 64.1